Heats of reaction, computed (isolated molecules, 298.15 K, ±0.03 eV):

{"reaction": "c1ccc(OCc2ccc3c(ccc4nonc43)c2)cc1 + O[N+](=O)[O-] (nitric acid) -> O=[N+]([O-])c1ccc(OCc2ccc3c(ccc4nonc43)c2)cc1 + O (water)", "type": "nitration of the aromatic ring with nitric acid", "delta_h_ev": -1.347, "delta_g_ev": -1.273}
{"reaction": "CCc1cccc(CCC=O)c1 + C#N (hydrogen cyanide) -> CCc1cccc(CCC(O)C#N)c1", "type": "addition of hydrogen cyanide to the carbonyl group", "delta_h_ev": -0.642, "delta_g_ev": -0.133}
{"reaction": "CCC1OC1C(=O)OC + O (water) -> CCC(O)C(O)C(=O)OC", "type": "opening of the epoxide with water", "delta_h_ev": -1.082, "delta_g_ev": -0.599}
{"reaction": "COC(=O)C1CCCC(C(N)=O)C1 + C (methane) -> CC1CCCC(C(N)=O)C1 + COC=O (methyl formate)", "type": "exchange of groups with methane", "delta_h_ev": 0.366, "delta_g_ev": 0.274}
{"reaction": "NCSc1c(Cl)ccc(Cl)c1C=O + [H][H] (hydrogen) -> NCSc1c(Cl)ccc(Cl)c1CO", "type": "hydrogenation of the C=O bond", "delta_h_ev": -0.902, "delta_g_ev": -0.476}
{"reaction": "NCCNS(=O)(=O)c1cccc(N)c1 + ClCl (chlorine) -> NCCNS(=O)(=O)c1cc(N)cc(Cl)c1 + Cl (hydrogen chloride)", "type": "chlorination of the aromatic ring", "delta_h_ev": -1.265, "delta_g_ev": -1.240}